# Conformers of C[Si](C)(C)[C@@H]1CC[C@H](F)C1 (computed, isolated molecules, atoms numbered as in the SMILES, hydrogens last, machine-learned potential, ±0.1 kcal/mol)

conformer: shape, energy above the lowest (kcal/mol)
- 1: C1-Si2-C5-C6 63°, 0.00
- 2: C1-Si2-C5-C6 58°, 1.46